Enthalpies of isomers, calculated (gas phase, 298.15 K, machine-learned potential, ±0.2 kcal/mol)

C12H15ClO2:

isomer: ΔH relative to the lowest isomer listed (kcal/mol)
C#C[C@@H](Cl)[C@@H]1CC[C@]2(C=O)CCOC[C@H]12: 5.7
C#C[C@@H](Cl)[C@@H]1CC[C@@]2(C=O)CCOC[C@@H]12: 0.0
C#C[C@@H](Cl)[C@@H]1CC[C@@]2(C=O)CCOC[C@H]12: 7.2
C#C[C@@H](Cl)[C@@H]1CC[C@]2(C=O)CCOC[C@@H]12: 4.8

C8H12O2:

O/C(=C/C1CC1)C[C@@H]1CO1: 2.2
O/C(=C\C1CC1)C[C@@H]1CO1: 0.0